**Conformers, calculated (gas phase, atoms numbered as in the SMILES, hydrogens last, from a machine-learned potential, ±0.004 eV)**

**COc1ccc(CC(=O)/C=C\c2cccs2)cc1**

conformer  shape                                                                                           energy above the lowest (eV)
1          C1-O2-C3-C4 -176°; C5-C6-C7-C8 106°; C6-C7-C8-O9 109°; C7-C8-C10-C11 105°; C10-C11-C12-C13 38°  0.000
2          C1-O2-C3-C4 179°; C5-C6-C7-C8 122°; C6-C7-C8-O9 41°; C7-C8-C10-C11 56°; C10-C11-C12-C13 36°     0.022
3          C1-O2-C3-C4 0°; C5-C6-C7-C8 123°; C6-C7-C8-O9 40°; C7-C8-C10-C11 57°; C10-C11-C12-C13 34°       0.027
4          C1-O2-C3-C4 -1°; C5-C6-C7-C8 67°; C6-C7-C8-O9 -113°; C7-C8-C10-C11 51°; C10-C11-C12-C13 41°     0.031

**COC[C@@H]1CCC=C[C@@H]1OC(F)(F)F**

conformer  shape                                                                         energy above the lowest (eV)
1          C1-O2-C3-C4 -172°; O2-C3-C4-C5 -176°; C8-C9-O10-C11 99°; C9-O10-C11-F12 67°   0.000
2          C1-O2-C3-C4 177°; O2-C3-C4-C5 -68°; C8-C9-O10-C11 101°; C9-O10-C11-F12 65°    0.027
3          C1-O2-C3-C4 -178°; O2-C3-C4-C5 -53°; C8-C9-O10-C11 139°; C9-O10-C11-F12 -63°  0.065
4          C1-O2-C3-C4 -80°; O2-C3-C4-C5 -65°; C8-C9-O10-C11 98°; C9-O10-C11-F12 64°     0.092
5          C1-O2-C3-C4 79°; O2-C3-C4-C5 -179°; C8-C9-O10-C11 95°; C9-O10-C11-F12 -56°    0.093

**COC[C@@H]1CCC=C[C@H]1OC(F)(F)F**

conformer  shape                                                                           energy above the lowest (eV)
1          C1-O2-C3-C4 174°; O2-C3-C4-C5 59°; C8-C9-O10-C11 -104°; C9-O10-C11-F12 -66°     0.000
2          C1-O2-C3-C4 -179°; O2-C3-C4-C5 -62°; C8-C9-O10-C11 -103°; C9-O10-C11-F12 177°   0.040
3          C1-O2-C3-C4 180°; O2-C3-C4-C5 -174°; C8-C9-O10-C11 -133°; C9-O10-C11-F12 -178°  0.075
4          C1-O2-C3-C4 -179°; O2-C3-C4-C5 -56°; C8-C9-O10-C11 -132°; C9-O10-C11-F12 -57°   0.085

**Cc1cccc([C@@H](N)S(C)(=O)=O)c1C(=O)N[C@@H]1CCCN1**

conformer  shape                                                                                                                                                                 energy above the lowest (eV)
1          C5-C6-C7-N8 -58°; C6-C7-N8-H29 176°; C6-C7-S9-C10 54°; C6-C13-C14-O15 86°; C13-C14-N16-C17 9°; hydrogen bond N21-H···N8 2.26 Å                                        0.000
2          C5-C6-C7-N8 -55°; C6-C7-N8-H29 60°; C6-C7-S9-C10 53°; C6-C13-C14-O15 90°; C13-C14-N16-C17 13°; hydrogen bond N21-H···N8 2.22 Å                                        0.008
3          C5-C6-C7-N8 -54°; C6-C7-N8-H29 61°; C6-C7-S9-C10 51°; C6-C13-C14-O15 75°; C13-C14-N16-C17 -177°                                                                       0.015
4          C5-C6-C7-N8 151°; C6-C7-N8-H29 -53°; C6-C7-S9-C10 171°; C6-C13-C14-O15 103°; C13-C14-N16-C17 165°; hydrogen bond N8-H···N21 2.13 Å; hydrogen bond N16-H···O12 2.15 Å  0.048
5          C5-C6-C7-N8 -55°; C6-C7-N8-H29 179°; C6-C7-S9-C10 51°; C6-C13-C14-O15 83°; C13-C14-N16-C17 -178°                                                                      0.079